# Computed conformers (isolated molecules, atoms numbered as in the SMILES, hydrogens last, ±0.1 kcal/mol)

## O/N=C\[C@]1(C(F)(F)F)c2cc(C(F)(F)F)ccc2[C@H](F)[C@H]1NO

{"conformer": "1", "shape": "H24-O1-N2-C3 -180°; N2-C3-C4-C5 170°; C3-C4-C5-F6 -64°; C10-C11-C12-F13 175°; C19-C21-N22-O23 -165°", "delta_e_kcal_per_mol": 0.00}
{"conformer": "2", "shape": "H24-O1-N2-C3 -179°; N2-C3-C4-C5 170°; C3-C4-C5-F6 -60°; C10-C11-C12-F13 -1°; C19-C21-N22-O23 41°", "delta_e_kcal_per_mol": 0.64}
{"conformer": "3", "shape": "H24-O1-N2-C3 -179°; N2-C3-C4-C5 171°; C3-C4-C5-F6 -67°; C10-C11-C12-F13 -83°; C19-C21-N22-O23 -59°", "delta_e_kcal_per_mol": 2.90}
{"conformer": "4", "shape": "H24-O1-N2-C3 -179°; N2-C3-C4-C5 -89°; C3-C4-C5-F6 -57°; C10-C11-C12-F13 -31°; C19-C21-N22-O23 -71°; hydrogen bond N22-H···O1 2.13 Å", "delta_e_kcal_per_mol": 3.03}
{"conformer": "5", "shape": "H24-O1-N2-C3 -179°; N2-C3-C4-C5 171°; C3-C4-C5-F6 57°; C10-C11-C12-F13 149°; C19-C21-N22-O23 59°", "delta_e_kcal_per_mol": 3.13}

## O/N=C/[C@]1(/C=N\C2(C(F)F)CC2)CC[C@]2(S)NCC[C@H]12

{"conformer": "1", "shape": "H21-O1-N2-C3 -179°; N2-C3-C4-C5 -148°; C3-C4-C5-N6 19°; C5-N6-C7-C8 -108°; N6-C7-C8-F9 67°", "delta_e_kcal_per_mol": 0.00}
{"conformer": "2", "shape": "H21-O1-N2-C3 -179°; N2-C3-C4-C5 98°; C3-C4-C5-N6 11°; C5-N6-C7-C8 -89°; N6-C7-C8-F9 178°", "delta_e_kcal_per_mol": 0.14}
{"conformer": "3", "shape": "H21-O1-N2-C3 179°; N2-C3-C4-C5 138°; C3-C4-C5-N6 -28°; C5-N6-C7-C8 111°; N6-C7-C8-F9 174°", "delta_e_kcal_per_mol": 0.36}
{"conformer": "4", "shape": "H21-O1-N2-C3 -178°; N2-C3-C4-C5 -110°; C3-C4-C5-N6 43°; C5-N6-C7-C8 -94°; N6-C7-C8-F9 -179°", "delta_e_kcal_per_mol": 2.14}